Calculated bond strengths (isolated molecules, 298.15 K, ±1.9 kJ/mol)

CC([SiH3])=S:

| bond | radicals formed | bond dissociation enthalpy (kJ/mol) |
| --- | --- | --- |
| C-C | methyl radical ([CH3]) + [SiH3][C]=S | 323 |
| C-Si | C[C]=S + [SiH3] | 317 |
| C-H | [CH2]C([SiH3])=S + hydrogen atom ([H]) | 340 |
| Si-H | CC([SiH2])=S + hydrogen atom ([H]) | 365 |

CCC(=S)CC#N:

| bond | radicals formed | bond dissociation enthalpy (kJ/mol) |
| --- | --- | --- |
| C-C | methyl radical ([CH3]) + [CH2]C(=S)CC#N | 296 |
| C-C | ethyl radical ([CH2]C) + N#CC[C]=S | 362 |
| C-C | CC[C]=S + [CH2]C#N | 312 |
| C-C | [CH2]C(=S)CC + [C]#N | 419 |
| C-H | [CH2]CC(=S)CC#N + hydrogen atom ([H]) | 425 |
| C-H | C[CH]C(=S)CC#N + hydrogen atom ([H]) | 328 |
| C-H | CCC(=S)[CH]C#N + hydrogen atom ([H]) | 330 |

CCC(=S)CC(N)=O:

| bond | radicals formed | bond dissociation enthalpy (kJ/mol) |
| --- | --- | --- |
| C-C | methyl radical ([CH3]) + [CH2]C(=S)CC(N)=O | 301 |
| C-C | ethyl radical ([CH2]C) + NC(=O)C[C]=S | 354 |
| C-C | CC[C]=S + [CH2]C(N)=O | 337 |
| C-C | [CH2]C(=S)CC + N[C]=O | 291 |
| C-N | CCC(=S)C[C]=O + amino radical ([NH2]) | 414 |
| C-H | [CH2]CC(=S)CC(N)=O + hydrogen atom ([H]) | 426 |
| C-H | C[CH]C(=S)CC(N)=O + hydrogen atom ([H]) | 333 |
| C-H | CCC(=S)[CH]C(N)=O + hydrogen atom ([H]) | 344 |
| N-H | CCC(=S)CC([NH])=O + hydrogen atom ([H]) | 464 |

CCC(=S)CCC(C)=O:

| bond | radicals formed | bond dissociation enthalpy (kJ/mol) |
| --- | --- | --- |
| C-C | methyl radical ([CH3]) + [CH2]C(=S)CCC(C)=O | 305 |
| C-C | ethyl radical ([CH2]C) + CC(=O)CC[C]=S | 355 |
| C-C | CC[C]=S + [CH2]CC(C)=O | 358 |
| C-C | [CH2]C(=S)CC + [CH2]C(C)=O | 286 |
| C-C | [CH2]CC(=S)CC + acetyl radical (C[C]=O) | 359 |
| C-C | CCC(=S)CC[C]=O + methyl radical ([CH3]) | 359 |
| C-H | [CH2]CC(=S)CCC(C)=O + hydrogen atom ([H]) | 427 |
| C-H | C[CH]C(=S)CCC(C)=O + hydrogen atom ([H]) | 337 |
| C-H | CCC(=S)[CH]CC(C)=O + hydrogen atom ([H]) | 346 |
| C-H | CCC(=S)C[CH]C(C)=O + hydrogen atom ([H]) | 394 |
| C-H | [CH2]C(=O)CCC(=S)CC + hydrogen atom ([H]) | 403 |

CCC(=S)CCOC:

| bond | radicals formed | bond dissociation enthalpy (kJ/mol) |
| --- | --- | --- |
| C-C | methyl radical ([CH3]) + [CH2]C(=S)CCOC | 303 |
| C-C | ethyl radical ([CH2]C) + COCC[C]=S | 357 |
| C-C | CC[C]=S + [CH2]COC | 357 |
| C-C | [CH2]C(=S)CC + [CH2]OC | 292 |
| C-O | [CH2]CC(=S)CC + methoxy radical (C[O]) | 363 |
| C-O | CCC(=S)CC[O] + methyl radical ([CH3]) | 353 |
| C-H | [CH2]CC(=S)CCOC + hydrogen atom ([H]) | 426 |
| C-H | C[CH]C(=S)CCOC + hydrogen atom ([H]) | 336 |
| C-H | CCC(=S)[CH]COC + hydrogen atom ([H]) | 351 |
| C-H | CCC(=S)C[CH]OC + hydrogen atom ([H]) | 399 |
| C-H | [CH2]OCCC(=S)CC + hydrogen atom ([H]) | 405 |

CCC(=S)CN(C)C:

| bond | radicals formed | bond dissociation enthalpy (kJ/mol) |
| --- | --- | --- |
| C-C | methyl radical ([CH3]) + [CH2]C(=S)CN(C)C | 300 |
| C-C | ethyl radical ([CH2]C) + CN(C)C[C]=S | 350 |
| C-C | CC[C]=S + [CH2]N(C)C | 315 |
| C-N | [CH2]C(=S)CC + C[N]C | 257 |
| C-N | CCC(=S)C[N]C + methyl radical ([CH3]) | 331 |
| C-H | [CH2]CC(=S)CN(C)C + hydrogen atom ([H]) | 425 |
| C-H | C[CH]C(=S)CN(C)C + hydrogen atom ([H]) | 339 |
| C-H | CCC(=S)[CH]N(C)C + hydrogen atom ([H]) | 307 |
| C-H | [CH2]N(C)CC(=S)CC + hydrogen atom ([H]) | 389 |

CCC(=S)Cc1ccc(OC)cc1:

| bond | radicals formed | bond dissociation enthalpy (kJ/mol) |
| --- | --- | --- |
| C-C | methyl radical ([CH3]) + [CH2]C(=S)Cc1ccc(OC)cc1 | 303 |
| C-C | ethyl radical ([CH2]C) + COc1ccc(C[C]=S)cc1 | 355 |
| C-C | CC[C]=S + [CH2]c1ccc(OC)cc1 | 298 |
| C-C | [CH2]C(=S)CC + COc1cc[c]cc1 | 359 |
| C-O | CCC(=S)Cc1cc[c]cc1 + methoxy radical (C[O]) | 427 |
| C-O | CCC(=S)Cc1ccc([O])cc1 + methyl radical ([CH3]) | 271 |
| C-H | [CH2]CC(=S)Cc1ccc(OC)cc1 + hydrogen atom ([H]) | 425 |
| C-H | C[CH]C(=S)Cc1ccc(OC)cc1 + hydrogen atom ([H]) | 339 |
| C-H | CCC(=S)[CH]c1ccc(OC)cc1 + hydrogen atom ([H]) | 322 |
| C-H | CCC(=S)Cc1[c]cc(OC)cc1 + hydrogen atom ([H]) | 470 |
| C-H | CCC(=S)Cc1c[c]c(OC)cc1 + hydrogen atom ([H]) | 471 |
| C-H | [CH2]Oc1ccc(CC(=S)CC)cc1 + hydrogen atom ([H]) | 409 |